Conformers, computed (isolated molecules, atoms numbered as in the SMILES, hydrogens last, ±0.4 kJ/mol)

CN(/C=C\C1CC1)Cc1ccc([N+](=O)[O-])cc1

conformer  shape                                                                                          ΔE (kJ/mol)
1          C1-N2-C3-C4 -168°; C3-C4-C5-C6 -127°; C1-N2-C8-C9 77°; N2-C8-C9-C10 -155°; C11-C12-N13-O14 0°  0.0
2          C1-N2-C3-C4 -168°; C3-C4-C5-C6 165°; C1-N2-C8-C9 80°; N2-C8-C9-C10 21°; C11-C12-N13-O14 -1°    0.1
3          C1-N2-C3-C4 47°; C3-C4-C5-C6 50°; C1-N2-C8-C9 -69°; N2-C8-C9-C10 138°; C11-C12-N13-O14 0°      6.4
4          C1-N2-C3-C4 -1°; C3-C4-C5-C6 67°; C1-N2-C8-C9 -67°; N2-C8-C9-C10 145°; C11-C12-N13-O14 1°      6.7

CC(C)[C@@H]1C[C@@H](C)C(=O)O1

conformer  shape             ΔE (kJ/mol)
1          C1-C2-C4-C5 176°  0.0
2          C1-C2-C4-C5 -69°  0.9
3          C1-C2-C4-C5 55°   1.5
4          C1-C2-C4-C5 -72°  1.8

CC(=O)CC[C@@H](CO)c1ccco1

conformer  shape                                                                                                                    ΔE (kJ/mol)
1          C1-C2-C4-C5 178°; C2-C4-C5-C6 -88°; C4-C5-C6-C7 64°; C5-C6-C7-O8 60°; C6-C7-O8-H24 -77°; hydrogen bond O8-H···O3 1.94 Å  0.0
2          C1-C2-C4-C5 175°; C2-C4-C5-C6 -67°; C4-C5-C6-C7 178°; C5-C6-C7-O8 -57°; C6-C7-O8-H24 -59°                                4.5
3          C1-C2-C4-C5 97°; C2-C4-C5-C6 55°; C4-C5-C6-C7 64°; C5-C6-C7-O8 -60°; C6-C7-O8-H24 -37°; hydrogen bond O8-H···O3 1.99 Å   7.5
4          C1-C2-C4-C5 -172°; C2-C4-C5-C6 -178°; C4-C5-C6-C7 179°; C5-C6-C7-O8 58°; C6-C7-O8-H24 53°                                8.0
5          C1-C2-C4-C5 176°; C2-C4-C5-C6 173°; C4-C5-C6-C7 53°; C5-C6-C7-O8 49°; C6-C7-O8-H24 56°                                   8.4

C#C[SiH2]COC

conformer  shape                                  ΔE (kJ/mol)
1          C2-Si3-C4-O5 180°; Si3-C4-O5-C6 -180°  0.0
2          C2-Si3-C4-O5 -66°; Si3-C4-O5-C6 180°   2.1
3          C2-Si3-C4-O5 -179°; Si3-C4-O5-C6 85°   7.2
4          C2-Si3-C4-O5 -70°; Si3-C4-O5-C6 86°    8.4
5          C2-Si3-C4-O5 -62°; Si3-C4-O5-C6 -80°   9.1

CS(=O)(=O)c1c([C@@H](Br)C(=O)S)sc(C(N)(F)F)c1C#N

conformer  shape                                                                                               ΔE (kJ/mol)
1          C1-S2-C5-C6 109°; C5-C6-C7-Br8 172°; C6-C7-C9-O10 -8°; C7-C9-S11-H25 -175°; S12-C13-C14-N15 123°    0.0
2          C1-S2-C5-C6 108°; C5-C6-C7-Br8 173°; C6-C7-C9-O10 -10°; C7-C9-S11-H25 2°; S12-C13-C14-N15 124°      1.2
3          C1-S2-C5-C6 111°; C5-C6-C7-Br8 173°; C6-C7-C9-O10 -8°; C7-C9-S11-H25 -175°; S12-C13-C14-N15 133°    1.6
4          C1-S2-C5-C6 111°; C5-C6-C7-Br8 173°; C6-C7-C9-O10 -10°; C7-C9-S11-H25 -177°; S12-C13-C14-N15 -125°  2.8
5          C1-S2-C5-C6 -107°; C5-C6-C7-Br8 126°; C6-C7-C9-O10 -91°; C7-C9-S11-H25 4°; S12-C13-C14-N15 121°     5.5

ONCO[C@@H]1CN[C@@H]2CC[C@@H]21

conformer  shape                                                                      ΔE (kJ/mol)
1          H12-O1-N2-C3 -126°; O1-N2-C3-O4 -72°; N2-C3-O4-C5 77°; C3-O4-C5-C6 174°    0.0
2          H12-O1-N2-C3 126°; O1-N2-C3-O4 65°; N2-C3-O4-C5 -174°; C3-O4-C5-C6 -177°   0.9
3          H12-O1-N2-C3 -126°; O1-N2-C3-O4 -65°; N2-C3-O4-C5 171°; C3-O4-C5-C6 -178°  2.0
4          H12-O1-N2-C3 111°; O1-N2-C3-O4 -81°; N2-C3-O4-C5 -69°; C3-O4-C5-C6 -72°    4.9
5          H12-O1-N2-C3 -126°; O1-N2-C3-O4 -66°; N2-C3-O4-C5 178°; C3-O4-C5-C6 -72°   5.8